## Enthalpies of isomers, calculated (gas phase, 298.15 K, from a machine-learned potential, ±0.01 eV)

### C12H13NO

isomer,enthalpy above the lowest of these (eV)
CC(=O)/N=C\C=C\c1ccc(C)cc1,0.075
CC(=O)/N=C/C=C\c1ccc(C)cc1,0.132
CC(=O)/N=C/C=C/c1ccc(C)cc1,0.000
CC(=O)/N=C\C=C/c1ccc(C)cc1,0.223

### C13H17NO2

isomer,enthalpy above the lowest of these (eV)
C=C[C@@H](CO)N/C=C\c1ccc(OC)cc1,0.014
C=C[C@@H](CO)N/C=C/c1ccc(OC)cc1,0.000

### C7H12O2

isomer,enthalpy above the lowest of these (eV)
CC(=O)[C@@H]1O[C@H]1C(C)C,0.000
CC(=O)[C@@H]1O[C@@H]1C(C)C,0.071